Calculated heats of reaction (gas phase, 298.15 K, from a machine-learned potential, ±3 kJ/mol)

reaction	type	reaction enthalpy (kJ/mol)	Gibbs energy of reaction (kJ/mol)
CC(=O)NCC(O)(C#N)C(=O)O + N (ammonia) -> CC(=O)NCC(O)(C#N)C(N)=O + O (water)	reverse of the hydrolysis of the C(=O)-N bond	-22.1	-22.9
N#CC(O)(CNC(=O)CCl)C(N)=O + Cl (hydrogen chloride) -> CC(=O)NCC(O)(C#N)C(N)=O + ClCl (chlorine)	reverse of the chlorination of a saturated carbon	106.8	101.5
CC(=O)NC(Cl)C(O)(C#N)C(N)=O + Cl (hydrogen chloride) -> CC(=O)NCC(O)(C#N)C(N)=O + ClCl (chlorine)	reverse of the chlorination of a saturated carbon	103.8	103.3
CC(=O)NCC(O)(C(N)=O)C(N)=O -> CC(=O)NCC(O)(C#N)C(N)=O + O (water)	reverse of the addition of water to the C≡N bond	99.8	50.8
C[Si](C)(CCl)NC(=O)NC(F)F + Cl (hydrogen chloride) -> C[Si](C)(C)NC(=O)NC(F)F + ClCl (chlorine)	reverse of the chlorination of a saturated carbon	106.4	103.7
C[Si](C)(C)NC(=O)O + NC(F)F -> C[Si](C)(C)NC(=O)NC(F)F + O (water)	reverse of the hydrolysis of the C(=O)-N bond	4.8	9.7
C[Si](C)(C)NC(=O)NC(F)(F)Cl + Cl (hydrogen chloride) -> C[Si](C)(C)NC(=O)NC(F)F + ClCl (chlorine)	reverse of the chlorination of a saturated carbon	107.9	101.1
C[Si](C)(C)N + O=C(O)NC(F)F -> C[Si](C)(C)NC(=O)NC(F)F + O (water)	reverse of the hydrolysis of the C(=O)-N bond	-20.5	-12.3